# Geometry (computed, isolated molecules, Å, at the energy minimum)

25
C12H11ClO
H -0.7838 -0.1519 3.4568
H -1.4259 -1.3577 -0.8776
C -0.3673 -1.3952 -1.0992
H 3.4134 -1.5509 -1.8571
H -1.0350 1.3568 -1.7601
H 2.3014 0.6362 -1.5217
C 1.7235 -0.2751 -1.4511
C -2.4574 1.1161 2.9497
C -0.3317 1.0994 -0.9786
Cl 2.3875 -4.1947 -1.7861
C 0.2471 -2.6248 -1.2888
O -3.0883 0.9120 3.9663
C 2.3561 -1.4995 -1.6434
C 0.3604 -0.2056 -1.1753
C -0.4353 0.6965 1.5618
H -0.3152 -3.5443 -1.2228
C 1.6101 -2.6651 -1.5583
H 0.5133 0.1763 1.4802
C -1.1573 0.5004 2.6787
C 0.3477 2.2477 -0.3116
H -1.7220 2.0636 0.4426
C -0.7800 1.5394 0.4108
H -2.8614 1.7934 2.1799
H 1.3412 2.0812 0.0794
H 0.1590 3.2457 -0.6748
SMILES: O=C/C=C\[C@H]1C[C@H]1c1ccc(Cl)cc1

25
C12H11ClO
H 0.4150 1.6609 4.2713
H 0.1011 -2.9060 -0.1137
C -1.5300 -1.8530 -2.8710
H -0.0340 1.4797 0.4353
C -1.1418 -0.5197 -2.8772
Cl -2.5807 -2.4409 -4.1145
C 1.9954 0.7204 0.0279
H -1.3978 -3.7515 -1.8892
H -1.2610 2.5289 1.7871
H 2.9493 0.6722 0.5318
C 0.9422 1.0097 2.3390
H 2.0109 1.2024 -0.9381
C -1.0866 -2.7175 -1.8813
H 1.7881 0.4530 2.7316
O -1.6751 3.0633 3.6753
C -0.2989 -0.0521 -1.8780
C 1.0500 -0.4242 0.2201
C 0.1789 1.6838 3.2160
C 0.7722 0.9198 0.8847
H -0.0037 0.9890 -1.8958
C 0.1628 -0.8995 -0.8684
H 1.3826 -1.2026 0.8940
C -0.2443 -2.2332 -0.8876
C -0.9980 2.4776 2.8558
H -1.4967 0.1395 -3.6552
SMILES: O=C/C=C\[C@H]1C[C@@H]1c1ccc(Cl)cc1

27
C12H11NO3
C 0.9258 1.3251 2.2189
H 2.5619 0.2112 1.2715
O -2.2582 -4.4868 -0.4220
C 0.0451 2.1536 -0.0423
H 0.8401 3.8061 -1.1201
C 0.8886 -1.0305 -0.7512
H -0.3442 -1.1775 2.3993
C 0.7083 -0.6957 0.5942
O -1.3048 4.1918 -2.6183
H -0.1112 1.1836 2.4880
C -0.9278 -2.4695 0.7961
C 1.5027 0.4163 1.1864
C -0.7244 -2.7707 -0.5396
H -1.6343 -3.0457 1.3722
H 1.5880 -0.4630 -1.3499
H -0.8288 1.5162 0.0647
H 1.5633 1.6730 3.0164
C 0.0071 3.1347 -0.9543
H 2.0391 2.5163 0.7109
C 1.1862 1.8631 0.8280
H -2.0165 2.6249 -1.5687
O -1.2978 -4.1073 -2.3264
C -1.1908 3.3319 -1.7725
H 0.2968 -2.3362 -2.3666
C -0.2035 -1.4240 1.3564
N -1.4851 -3.8725 -1.1420
C 0.1745 -2.0683 -1.3292
SMILES: O=C/C=C/[C@H]1C[C@H]1c1ccc([N+](=O)[O-])cc1

27
C12H11NO3
H -3.0538 1.3282 -2.3906
C 1.4927 -0.3673 0.9231
N -3.2922 -1.0143 -3.6149
H -0.0216 1.2072 1.2034
H 4.5432 2.1272 1.9731
H -0.2169 -2.2212 -0.4368
C 3.7416 2.1534 2.7340
C -2.4314 -0.7137 -2.4666
C -0.7996 -0.1490 -0.3002
C 0.4371 -0.8312 1.8819
H 0.5158 -0.5013 2.9067
C -1.6055 0.8430 -0.8632
C -0.8316 -1.4338 -0.8518
H 0.0525 -1.8318 1.7512
H -1.6771 -2.7106 -2.3714
C 0.0677 0.1890 0.8494
H 3.4292 0.6000 0.6798
H 1.8034 1.2766 3.1956
O -3.9620 -0.1015 -4.0750
H 1.7428 -1.0469 0.1208
C 2.6003 1.2776 2.4624
H -1.5900 1.8405 -0.4458
C 2.5789 0.5281 1.3511
O 3.8348 2.8657 3.7095
C -2.4269 0.5704 -1.9479
O -3.2869 -2.1597 -4.0419
C -1.6444 -1.7246 -1.9359
SMILES: O=C/C=C/[C@H]1C[C@@H]1c1ccc([N+](=O)[O-])cc1

27
C12H11NO3
H 0.3313 3.3633 -1.1203
C -0.2868 2.4803 -1.0885
H 0.6733 -3.4718 0.9513
N -2.2235 3.9100 -1.5851
H 2.4389 -1.7708 4.4289
O -1.4600 4.8644 -1.6109
C 1.5369 -2.6218 2.6432
C -0.5688 0.0935 -0.7840
C 0.2473 1.2285 -0.8273
H 1.4423 -3.5541 3.1846
C -2.4914 1.4885 -1.2726
H -3.5479 1.6158 -1.4473
H 1.9060 -0.9266 -1.5468
O 2.3611 -0.3968 2.9720
C -1.6517 2.5890 -1.3088
H -0.7660 -2.0390 -0.4747
H -2.5809 -0.6262 -0.9755
C -0.0224 -1.2541 -0.5086
C -1.9387 0.2434 -1.0082
H 1.5382 -0.4999 0.8815
C 1.1004 -2.5660 1.3724
C 1.1346 -1.4121 0.4739
H 1.3103 1.1430 -0.6485
H 1.4609 -2.6822 -1.3227
O -3.4297 3.9779 -1.7733
C 2.1533 -1.5163 3.3942
C 1.3332 -1.6598 -0.9990
SMILES: O=C/C=C\[C@H]1C[C@@H]1c1ccc([N+](=O)[O-])cc1

28
C12H13NO2
C 2.5204 0.3856 -3.4741
H -3.0666 -2.5624 1.4615
O -0.2297 -2.3023 2.8821
H -1.4517 1.1871 -0.3417
C -2.6776 -0.9332 2.9715
C 2.2240 1.7297 -3.2883
C -2.3216 -1.9610 1.9518
O -0.9730 -3.7258 1.4244
C 1.6133 2.1529 -2.1107
C 1.2927 1.2418 -1.1079
N -1.0805 -2.7186 2.1087
C 1.5895 -0.1078 -1.3063
H -2.9991 -0.1700 0.9235
H 2.4674 2.4503 -4.0565
C 2.2005 -0.5336 -2.4786
H -3.7206 -0.8509 3.2339
H 0.4924 2.7745 0.1367
C -0.6801 1.0121 0.4023
C -0.9270 0.1935 1.4266
H -0.1567 0.0025 2.1635
H 2.4272 -1.5816 -2.6159
H 1.3872 3.2019 -1.9684
H -1.9665 -0.8101 3.7741
C 0.6352 1.6930 0.1765
H 1.2943 1.4849 1.0217
H 1.3362 -0.8264 -0.5370
C -2.2256 -0.4810 1.6129
H 2.9959 0.0547 -4.3864
SMILES: O=[N+]([O-])[C@H]1C[C@H]1/C=C/Cc1ccccc1